Distorted molecules, computed positions (Å), displacements from the relaxed shape (Å), forces (eV/Å, ±0.009) and work on the way back, half of force times distance (eV). Atoms in the order of the SMILES, hydrogens last

# CC/C=C(/O)CCCl

atom	x (Å)	y (Å)	z (Å)	dx (Å)	dy (Å)	dz (Å)	Fx (eV/Å)	Fy (eV/Å)	Fz (eV/Å)	work (eV)
C1	0.746	1.233	2.147	0.000	0.000	0.000	-0.007	-0.070	0.097	0.000
C2	-0.518	0.929	1.344	0.000	0.000	0.000	0.130	-3.593	4.868	0.000
C3	-0.579	-0.508	0.933	0.000	0.000	0.000	0.001	-0.111	0.070	0.000
C4	-0.596	-0.984	-0.315	0.000	0.000	0.000	0.002	0.003	0.075	0.000
O5	-0.578	-2.330	-0.600	0.000	0.000	0.000	0.004	-0.013	-0.012	0.000
C6	-0.627	-0.206	-1.587	0.000	0.000	0.000	0.026	0.026	-0.024	0.000
C7	0.670	-0.309	-2.372	0.000	0.000	0.000	-0.006	-0.031	0.005	0.000
Cl8	2.012	0.513	-1.521	0.000	0.000	0.000	-0.007	0.002	-0.007	0.000
H9	0.801	0.602	3.035	0.000	0.000	0.000	0.023	0.023	-0.010	0.000
H10	0.762	2.272	2.472	0.000	0.000	0.000	0.002	0.007	0.003	0.000
H11	1.632	1.045	1.543	0.000	0.000	0.000	0.001	-0.002	-0.005	0.000
H12	-0.549	1.501	0.576	0.004	-0.077	0.105	-0.181	3.788	-5.155	0.417
H13	-1.395	1.172	1.951	0.000	0.000	0.000	0.019	-0.071	0.084	0.000
H14	-0.566	-1.235	1.742	0.000	0.000	0.000	0.007	-0.015	-0.016	0.000
H15	-0.478	-2.818	0.221	0.000	0.000	0.000	-0.002	0.010	-0.001	0.000
H16	-0.862	0.838	-1.401	0.000	0.000	0.000	0.002	0.018	0.021	0.000
H17	-1.418	-0.623	-2.215	0.000	0.000	0.000	-0.011	0.008	-0.005	0.000
H18	0.579	0.173	-3.341	0.000	0.000	0.000	0.004	-0.001	0.006	0.000
H19	0.969	-1.344	-2.504	0.000	0.000	0.000	-0.007	0.021	0.005	0.000

Sum of the work: 0.417 eV. Energy above the relaxed shape: 0.367 eV

# C=C[C@H]1NC(=O)[C@H]1[Si](C)(C)C

atom	x (Å)	y (Å)	z (Å)	dx (Å)	dy (Å)	dz (Å)	Fx (eV/Å)	Fy (eV/Å)	Fz (eV/Å)	work (eV)
C1	-0.935	-2.645	0.997	0.015	-0.003	0.032	-3.709	-0.991	-0.072	0.027
C2	0.203	-2.205	0.621	-0.060	-0.001	-0.011	4.570	1.039	0.514	0.140
C3	0.600	-1.699	-0.715	-0.047	0.011	0.006	-0.182	-0.349	0.369	-0.003
N4	-0.402	-1.740	-1.724	0.004	-0.017	0.013	-1.843	0.412	-1.833	0.019
C5	-0.280	-0.412	-2.144	-0.065	0.006	-0.023	2.820	-3.206	4.528	0.153
O6	-0.655	0.203	-3.040	0.026	-0.036	-0.024	-1.965	2.435	-3.647	0.026
C7	0.714	-0.205	-0.972	-0.061	-0.038	0.008	1.589	2.889	-0.059	0.104
Si8	0.236	1.229	0.256	0.052	0.081	0.011	-2.040	-2.457	-0.289	0.154
C9	-1.720	0.941	0.507	-0.077	-0.015	-0.059	4.385	-0.124	5.647	0.334
C10	0.500	2.807	-0.653	-0.005	0.031	-0.048	-0.937	0.087	0.684	0.013
C11	1.208	1.040	1.859	0.051	0.009	0.024	0.214	1.251	-1.224	0.004
H12	-1.757	-2.662	0.253	0.000	-0.021	0.006	0.385	-0.024	0.727	-0.002
H13	-1.138	-2.973	2.004	0.023	0.025	0.041	-0.008	-0.106	-0.007	0.002
H14	1.075	-2.219	1.339	0.014	-0.008	-0.028	-1.014	0.103	-0.656	-0.002
H15	1.496	-2.189	-1.032	-0.055	0.038	0.022	0.768	-0.471	-0.089	0.031
H16	-0.781	-2.482	-2.287	0.013	0.006	-0.023	0.065	-0.379	0.181	0.003
H17	1.738	0.107	-1.379	-0.018	-0.011	-0.013	-1.206	-0.536	0.352	-0.012
H18	-2.137	0.855	-0.380	0.060	-0.091	-0.006	-2.418	-0.087	-3.955	0.057
H19	-1.997	1.755	1.177	0.011	-0.042	0.019	-0.657	0.313	-0.584	0.016
H20	-1.863	0.039	1.161	0.003	0.002	0.056	0.134	0.541	-0.944	0.026
H21	-0.027	2.812	-1.611	-0.034	0.018	-0.036	0.245	0.023	0.127	0.006
H22	0.159	3.636	-0.026	0.029	0.026	-0.015	-0.139	0.020	-0.181	0.000
H23	1.544	2.924	-0.745	-0.028	-0.011	0.027	1.287	0.322	-0.602	0.028
H24	2.283	1.092	1.621	0.053	0.006	-0.027	-0.315	0.059	0.247	0.012
H25	0.921	1.908	2.453	0.026	0.052	-0.046	0.247	-0.099	0.362	0.008
H26	1.005	0.133	2.376	0.055	0.032	0.011	-0.277	-0.665	0.406	0.016

Sum of the work: 1.159 eV. Energy above the relaxed shape: 1.152 eV